Proton affinities (calculated, gas phase, 298.15 K, from a machine-learned potential, ±0.019 eV)

**CSSCS(C)=O**

ion formed: atom | proton affinity (eV)
CSSCS(C)=[OH+]: O | 9.186
CS[SH+]CS(C)=O: S | 8.260

**CSSC[N+](=O)[O-]**

C[SH+]SC[N+](=O)[O-]: S | 8.043
CS[SH+]C[N+](=O)[O-]: S | 7.719